# Calculated heats of reaction (isolated molecules, 298.15 K, from a machine-learned potential, ±0.7 kcal/mol)

reaction: type, reaction enthalpy (kcal/mol), Gibbs energy of reaction (kcal/mol), log10 K
O=C(F)CCC(=O)c1ccc([N+](=O)[O-])cc1 + hydrogen ([H][H]) = O=C(F)CCC(O)c1ccc([N+](=O)[O-])cc1: hydrogenation of the C=O bond, -14.5, -5.9, 4.3
O=C(F)CCC(=O)c1ccc([N+](=O)[O-])cc1 + nitric acid (O[N+](=O)[O-]) = O=C(F)CCC(=O)c1ccc([N+](=O)[O-])cc1[N+](=O)[O-] + water (O): nitration of the aromatic ring with nitric acid, -23.3, -21.6, 15.8
O=C(F)CCC(=O)c1ccc([N+](=O)[O-])cc1 + chlorine (ClCl) = O=C(F)CC(Cl)C(=O)c1ccc([N+](=O)[O-])cc1 + hydrogen chloride (Cl): chlorination of a saturated carbon, -25.6, -24.9, 18.3
O=C(F)CCC(=O)c1ccc([N+](=O)[O-])cc1 + chlorine (ClCl) = O=C(CC(Cl)C(=O)F)c1ccc([N+](=O)[O-])cc1 + hydrogen chloride (Cl): chlorination of a saturated carbon, -23.8, -23.1, 17.0
COc1cc(C#N)c(C(=O)O)o1 + methane (C) = COc1cc(C#N)c(C)o1 + formic acid (O=CO): exchange of groups with methane, 2.8, 0.6, -0.4
COc1cc(C#N)c(C(=O)O)o1 + chlorine (ClCl) = N#Cc1cc(OCCl)oc1C(=O)O + hydrogen chloride (Cl): chlorination of a saturated carbon, -27.8, -27.0, 19.8
COc1cc(C#N)c(C(=O)O)o1 + methanol (CO) = COC(=O)c1oc(OC)cc1C#N + water (O): esterification with methanol, -5.6, -4.4, 3.2
COc1cc(C#N)c(C(=O)O)o1 = COc1cc(C#N)co1 + carbon dioxide (O=C=O): loss of carbon dioxide, -7.0, -17.6, 12.9
CC(=O)Nc1nnc[nH]1 + chlorine (ClCl) = O=C(CCl)Nc1nnc[nH]1 + hydrogen chloride (Cl): chlorination of a saturated carbon, -25.4, -24.4, 17.9
CC(=O)Nc1nnc[nH]1 + water (O) = acetic acid (CC(=O)O) + Nc1nnc[nH]1: hydrolysis of the C(=O)-N bond, 6.0, 4.3, -3.2
CC(=O)Nc1nnc[nH]1 + nitric acid (O[N+](=O)[O-]) = CC(=O)Nc1nnc([N+](=O)[O-])[nH]1 + water (O): nitration of the aromatic ring with nitric acid, -22.5, -21.2, 15.6
CC(=O)Nc1nnc[nH]1 + chlorine (ClCl) = CC(=O)Nc1nnc(Cl)[nH]1 + hydrogen chloride (Cl): chlorination of the aromatic ring, -25.8, -25.3, 18.6